## Computed geometry (isolated molecules, Å, at the energy minimum)

### C[C@@]1(C#N)CC[C@H](C#Cc2cccc(CN)c2)[C@H]1CO, C17H20N2O

Rotational constants (GHz): 0.678, 0.126, 0.120

40
C[C@@]1(C#N)CC[C@H](C#Cc2cccc(CN)c2)[C@H]1CO
C 1.72 -0.07 1.80
C -1.30 0.54 -1.95
H -2.56 -3.07 -4.80
C 2.28 -1.21 3.90
C 3.02 1.10 3.70
H -0.14 -0.29 3.78
H 4.00 0.79 3.36
C 0.94 1.21 1.42
H 1.66 2.00 1.21
C -2.79 0.01 -4.25
H -2.02 -1.35 -1.25
H 2.80 2.07 3.26
H 3.47 -1.21 1.33
H 0.33 2.59 2.99
C -2.79 -0.91 -3.20
C 2.92 -0.35 0.92
C -2.05 1.19 -4.15
C 0.13 1.01 0.22
H -4.10 -3.59 -4.68
H 2.56 -0.61 -0.07
H -0.95 1.51 2.49
H 4.43 0.65 0.20
N 2.55 -2.25 4.35
H -0.73 2.37 -2.93
C -3.61 -2.17 -3.29
H -3.36 -0.21 -5.14
N -3.51 -2.77 -4.62
H 3.04 1.21 4.79
H -4.66 -1.93 -3.12
C -0.52 0.80 -0.78
O 3.75 0.80 0.86
H -2.06 1.89 -4.97
C 1.94 0.09 3.32
C 0.54 0.56 3.77
H -3.30 -2.84 -2.48
C -1.31 1.46 -3.01
C -2.04 -0.64 -2.07
H 1.04 -0.92 1.67
C 0.11 1.57 2.69
H 0.56 0.99 4.77

### C[C@@]1(C#N)CC[C@@H](F)O[C@@H](NC/C=N/O)C1, C10H16FN3O2

Rotational constants (GHz): 0.664, 0.362, 0.321

32
C[C@@]1(C#N)CC[C@@H](F)O[C@@H](NC/C=N/O)C1
H -1.86 -1.10 -1.29
H 0.56 -1.25 -2.84
H -3.15 0.09 0.57
H -0.27 -4.86 -0.72
H 1.28 2.78 2.55
C -1.75 -0.06 -0.99
H 0.09 3.59 1.52
N 0.21 -0.53 3.24
C 1.50 -2.64 -1.55
N 0.42 -3.29 -1.46
H -1.65 2.25 0.29
C 0.61 0.06 -0.55
F -2.65 0.67 -1.73
H -1.67 -0.71 1.06
C -2.06 0.14 0.48
N 1.74 -0.24 -1.38
O -0.51 0.44 -1.37
H 2.31 -1.36 -3.03
C -0.08 1.44 1.51
H -0.40 2.90 3.08
H 1.92 1.07 0.80
H 2.01 0.59 -1.90
O 0.60 -4.46 -0.71
C 0.93 1.22 0.37
C -1.55 1.46 1.04
C 0.25 2.76 2.21
C 1.50 -1.35 -2.30
C 0.09 0.35 2.48
H -2.16 1.74 1.90
H 0.96 2.13 -0.24
H 2.41 -2.99 -1.06
H 0.36 -0.84 0.01

### C[C@@]1(C#N)CC[C@@H](F)O[C@@H](NC/C=N\O)C1, C10H16FN3O2

Rotational constants (GHz): 0.698, 0.393, 0.355

32
C[C@@]1(C#N)CC[C@@H](F)O[C@@H](NC/C=N\O)C1
O 2.42 2.68 -0.84
C 2.22 1.99 1.26
N 1.76 -0.37 1.58
H 2.30 -1.17 1.87
F 0.61 -0.76 -2.33
C -2.56 1.23 0.04
N -2.67 -1.53 2.09
H 1.99 2.19 2.30
C -2.26 -0.87 1.24
C -1.03 -2.10 -1.28
H 0.96 -2.67 -1.93
C 0.65 -0.84 0.81
H -0.27 1.00 1.28
H -2.52 1.78 0.97
C 0.46 -1.83 -1.45
N 2.12 3.00 0.49
H -2.15 1.86 -0.75
H -1.17 -2.76 -0.42
H 3.64 0.43 1.22
H 0.13 0.85 -0.43
C -0.27 0.31 0.43
C -1.89 -0.85 -1.17
H 2.60 0.46 -0.19
C 2.62 0.59 0.89
O 1.19 -1.58 -0.31
H -1.65 -0.18 -2.00
H -3.60 1.01 -0.20
H 2.28 3.52 -1.29
H -2.94 -1.14 -1.27
C -1.73 -0.05 0.13
H -1.34 -2.65 -2.16
H 0.10 -1.55 1.43

### C[C@@]1(C#N)CN[C@@H](C(F)(F)F)[C@@H]2CCCN[C@@H]21, C11H16F3N3

Rotational constants (GHz): 0.739, 0.383, 0.299

33
C[C@@]1(C#N)CN[C@@H](C(F)(F)F)[C@@H]2CCCN[C@@H]21
H 2.46 2.78 -0.47
H 1.47 2.23 0.89
F 0.78 -0.71 3.29
H 0.75 3.22 -0.38
H -0.17 0.90 1.50
C -0.42 0.11 0.79
F -0.48 -2.31 2.57
N -0.75 -0.34 -1.57
H -2.81 0.19 -1.53
C 0.63 -1.00 0.95
C 1.11 1.16 -0.96
H 3.13 0.37 -0.81
H 2.24 0.19 1.36
C 0.65 -1.63 2.32
C 1.47 2.42 -0.18
H -2.43 -1.41 -2.17
H 1.93 -0.80 -1.37
H -0.98 1.57 -0.68
C -2.16 -0.69 -1.40
C -1.88 -0.29 1.04
H -2.48 0.62 0.98
F 1.65 -2.49 2.47
H -1.86 -2.22 0.07
H 0.43 -1.80 0.24
N 1.98 -0.51 0.67
H -2.02 -0.69 2.04
H -3.44 -1.47 0.13
C -0.33 0.69 -0.63
C -2.38 -1.27 -0.02
N 1.23 1.70 -3.53
C 1.18 1.47 -2.40
C 2.11 0.01 -0.67
H -0.60 -0.02 -2.52

### C[C@@]1(C#N)CN[C@@H](C(F)(F)F)[C@@H]2CCCN[C@H]21, C11H16F3N3

Rotational constants (GHz): 0.702, 0.378, 0.279

33
C[C@@]1(C#N)CN[C@@H](C(F)(F)F)[C@@H]2CCCN[C@H]21
F 1.15 -2.85 1.40
C 1.40 1.45 -2.00
C 0.65 -0.38 0.14
C 2.37 0.38 -1.53
H -1.78 1.04 1.83
N -1.12 -0.98 1.70
H 1.59 2.38 -1.44
H -1.72 -1.72 -0.72
F 0.54 -2.20 3.36
H -3.29 -0.95 -0.96
H 2.34 0.89 0.56
N -3.14 2.50 -0.90
H -0.07 1.63 0.21
H 3.39 0.73 -1.66
C 0.29 -0.64 1.60
C 2.11 0.03 -0.08
H 1.54 1.67 -3.06
H -3.02 -0.17 1.45
C -1.98 0.11 1.28
H -1.35 -1.25 2.65
H -0.62 1.66 -2.16
H 2.24 -0.50 -2.16
C -0.26 0.73 -0.40
C -2.54 1.56 -0.59
H 0.45 -1.29 -0.43
C -1.75 0.38 -0.22
H 0.55 0.24 2.20
H 2.77 -0.78 0.23
F 2.34 -1.42 2.48
C 1.09 -1.79 2.20
N 0.03 0.98 -1.80
H -1.97 -0.65 -2.11
C -2.21 -0.81 -1.06

### C[C@@]1(C#N)CNC[C@@H]2CCN[C@H]21, C9H15N3

Rotational constants (GHz): 1.284, 0.924, 0.648

27
C[C@@]1(C#N)CNC[C@@H]2CCN[C@H]21
C 0.00 0.18 -0.65
C 0.05 -1.14 0.10
C -1.42 1.40 1.11
H 1.29 -2.07 1.61
H 1.08 2.06 1.99
C -0.11 1.37 0.32
H 0.94 -2.19 -1.56
C 1.12 1.26 1.25
C -0.04 -2.11 -1.06
C 1.26 -1.16 1.02
H 1.84 -0.04 2.63
H 2.18 -1.11 0.41
C -1.06 -1.43 -1.99
H 2.02 1.42 0.64
H -1.52 2.35 1.63
N 1.11 -0.02 1.93
H -1.04 0.61 -2.36
H -0.78 -1.54 -3.04
H -0.85 -1.22 0.71
H 0.97 0.30 -1.17
H -2.05 -1.87 -1.87
H -1.42 0.61 1.85
H -2.26 1.27 0.43
C 0.01 2.61 -0.47
H -0.35 -3.11 -0.77
N -1.10 -0.01 -1.57
N 0.12 3.57 -1.11